## Reaction enthalpies from bond strengths (computed, isolated molecules, 298.15 K, bond dissociation enthalpies in kJ/mol, from a machine-learned potential, ±2 kJ/mol)

CC(C)(S)CCN + ClCl -> Cl + CC(C)(S)CC(N)Cl
Broken: H-C in CC(C)(S)CCN 377, Cl-Cl in ClCl 242
Formed: H-Cl in Cl 431, C-Cl in CC(C)(S)CC(N)Cl 339
ΔH = 619 - 770 = -151 kJ/mol

CC(C)(S)CCO + O -> CC(C)(S)CC(O)O + [H][H]
Broken: C-H in CC(C)(S)CCO 391, O-H in O 496
Formed: C-O in CC(C)(S)CC(O)O 407, H-H in [H][H] 435
ΔH = 887 - 842 = 45 kJ/mol

CC(C)C(C)(C)CC1CC1 + O -> CC(C)C(C)(C)O + CC1CC1
Broken: C-C in CC(C)C(C)(C)CC1CC1 342, O-H in O 496
Formed: C-O in CC(C)C(C)(C)O 400, C-H in CC1CC1 412
ΔH = 838 - 812 = 26 kJ/mol

CC(C)C(C)(C)CCO + C -> CCC(C)(C)C(C)C + CO
Broken: C-C in CC(C)C(C)(C)CCO 355, C-H in C 438
Formed: C-C in CCC(C)(C)C(C)C 370, C-H in CO 402
ΔH = 793 - 772 = 21 kJ/mol

CC(C)C(C)(C)CS(C)(=O)=O + C -> CC(C)(C)C(C)(C)CS(C)(=O)=O + [H][H]
Broken: C-H in CC(C)C(C)(C)CS(C)(=O)=O 400, C-H in C 438
Formed: C-C in CC(C)(C)C(C)(C)CS(C)(=O)=O 348, H-H in [H][H] 435
ΔH = 838 - 783 = 55 kJ/mol